# Heats of reaction (calculated, isolated molecules, 298.15 K, ±0.5 kcal/mol)

| reaction | type | ΔH (kcal/mol) | ΔG (kcal/mol) |
| --- | --- | --- | --- |
| C=C(C)PCc1ccc(C#N)cc1 + Br → CC(CBr)PCc1ccc(C#N)cc1 | addition of hydrogen bromide to the C=C bond | -14.7 | -3.6 |
| C=C(C)PCc1ccc(C#N)cc1 + C → C=CPCc1ccc(C#N)cc1 + CC | exchange of groups with methane | 6.2 | 5.0 |
| C=CCCP + C=CC=C → PCCC1CC=CCC1 | Diels-Alder reaction with 1,3-butadiene | -39.5 | -24.7 |
| C=CCCP + ClCl → C=CCC(P)Cl + Cl | chlorination of a saturated carbon | -28.3 | -27.6 |
| C=CCPC + ClCl → C=CCPCCl + Cl | chlorination of a saturated carbon | -26.8 | -26.2 |
| C=CCPC + C → C=CC + CPC | exchange of groups with methane | 2.9 | 0.9 |
| C=CCPC(C)C + Cl → CC(Cl)CPC(C)C | addition of hydrogen chloride to the C=C bond | -16.1 | -5.1 |
| C=CCPC(C)C + C=CC=C → CC(C)PCC1CC=CCC1 | Diels-Alder reaction with 1,3-butadiene | -37.8 | -23.1 |
| C=CCPC=O + C=CC=C → O=CPCC1CC=CCC1 | Diels-Alder reaction with 1,3-butadiene | -38.8 | -23.7 |
| C=CCPC=O + Cl → CC(Cl)CPC=O | addition of hydrogen chloride to the C=C bond | -17.4 | -6.3 |
| C=CCPCCl + Br → CC(Br)CPCCl | addition of hydrogen bromide to the C=C bond | -17.3 | -6.6 |
| C=CCPCCl + C → C=C + CCPCCl | exchange of groups with methane | 6.4 | 5.4 |